# Conformers (computed, gas phase, atoms numbered as in the SMILES, hydrogens last, from a machine-learned potential, ±0.4 kJ/mol)

## CP(C)CC(=O)/C=C(\O)F

conformer: shape | relative energy (kJ/mol)
1: C1-P2-C4-C5 45°; P2-C4-C5-O6 82°; C4-C5-C7-C8 179°; C7-C8-O9-H20 0°; hydrogen bond O9-H···O6 1.52 Å | 0.00
2: C1-P2-C4-C5 172°; P2-C4-C5-O6 -97°; C4-C5-C7-C8 -178°; C7-C8-O9-H20 0°; hydrogen bond O9-H···O6 1.54 Å | 2.02
3: C1-P2-C4-C5 176°; P2-C4-C5-O6 82°; C4-C5-C7-C8 178°; C7-C8-O9-H20 0°; hydrogen bond O9-H···O6 1.51 Å | 6.28

## CP(C)CC(=O)C=C(O)O

1: C1-P2-C4-C5 42°; P2-C4-C5-O6 80°; C4-C5-C7-C8 178°; C7-C8-O9-H20 0°; C7-C8-O10-H21 -180°; hydrogen bond O9-H···O6 1.47 Å | 0.00
2: C1-P2-C4-C5 69°; P2-C4-C5-O6 -100°; C4-C5-C7-C8 -178°; C7-C8-O9-H20 0°; C7-C8-O10-H21 -180°; hydrogen bond O9-H···O6 1.49 Å | 2.39
3: C1-P2-C4-C5 -73°; P2-C4-C5-O6 90°; C4-C5-C7-C8 178°; C7-C8-O9-H20 -180°; C7-C8-O10-H21 0°; hydrogen bond O10-H···O6 1.48 Å | 2.50
4: C1-P2-C4-C5 72°; P2-C4-C5-O6 79°; C4-C5-C7-C8 178°; C7-C8-O9-H20 0°; C7-C8-O10-H21 180°; hydrogen bond O9-H···O6 1.46 Å | 6.14

## CP(C)CC(=O)/C=C(/O)OC(F)(F)F

1: C1-P2-C4-C5 -174°; P2-C4-C5-O6 100°; C4-C5-C7-C8 -2°; C7-C8-O9-H24 -10°; C7-C8-O10-C11 143° | 0.00
2: C1-P2-C4-C5 -56°; P2-C4-C5-O6 83°; C4-C5-C7-C8 -179°; C7-C8-O9-H24 -177°; C7-C8-O10-C11 -99° | 3.64
3: C1-P2-C4-C5 -73°; P2-C4-C5-O6 97°; C4-C5-C7-C8 3°; C7-C8-O9-H24 158°; C7-C8-O10-C11 135° | 4.42
4: C1-P2-C4-C5 42°; P2-C4-C5-O6 82°; C4-C5-C7-C8 172°; C7-C8-O9-H24 176°; C7-C8-O10-C11 102° | 4.71
5: C1-P2-C4-C5 -170°; P2-C4-C5-O6 105°; C4-C5-C7-C8 175°; C7-C8-O9-H24 177°; C7-C8-O10-C11 100° | 5.22

## CP(C)CC(=O)/C=C(\O)OC(F)(F)F

1: C1-P2-C4-C5 -54°; P2-C4-C5-O6 83°; C4-C5-C7-C8 178°; C7-C8-O9-H24 0°; C7-C8-O10-C11 180°; hydrogen bond O9-H···O6 1.45 Å | 0.00
2: C1-P2-C4-C5 52°; P2-C4-C5-O6 85°; C4-C5-C7-C8 178°; C7-C8-O9-H24 0°; C7-C8-O10-C11 4°; hydrogen bond O9-H···O6 1.53 Å | 0.90
3: C1-P2-C4-C5 -59°; P2-C4-C5-O6 81°; C4-C5-C7-C8 177°; C7-C8-O9-H24 0°; C7-C8-O10-C11 0°; hydrogen bond O9-H···O6 1.53 Å | 1.03
4: C1-P2-C4-C5 -169°; P2-C4-C5-O6 103°; C4-C5-C7-C8 178°; C7-C8-O9-H24 0°; C7-C8-O10-C11 -179°; hydrogen bond O9-H···O6 1.47 Å | 2.24

## CP(C)CC(=O)/C=C(\O)S(C)(=O)=O

1: C1-P2-C4-C5 -56°; P2-C4-C5-O6 85°; C4-C5-C7-C8 176°; C7-C8-O9-H23 0°; C7-C8-S10-C11 -128°; hydrogen bond O9-H···O6 1.65 Å | 0.00
2: C1-P2-C4-C5 -74°; P2-C4-C5-O6 100°; C4-C5-C7-C8 -178°; C7-C8-O9-H23 0°; C7-C8-S10-C11 129°; hydrogen bond O9-H···O6 1.66 Å | 3.49
3: C1-P2-C4-C5 177°; P2-C4-C5-O6 88°; C4-C5-C7-C8 176°; C7-C8-O9-H23 0°; C7-C8-S10-C11 -129°; hydrogen bond O9-H···O6 1.65 Å | 6.78
4: C1-P2-C4-C5 -179°; P2-C4-C5-O6 -90°; C4-C5-C7-C8 -180°; C7-C8-O9-H23 -1°; C7-C8-S10-C11 -131°; hydrogen bond O9-H···O6 1.65 Å | 6.95

## CP(C)CC(=O)/C=C(\O)c1ccco1

1: C1-P2-C4-C5 56°; P2-C4-C5-O6 -83°; C4-C5-C7-C8 -179°; C7-C8-O9-H24 0°; C7-C8-C10-C11 179°; hydrogen bond O9-H···O6 1.62 Å | 0.00
2: C1-P2-C4-C5 -69°; P2-C4-C5-O6 102°; C4-C5-C7-C8 179°; C7-C8-O9-H24 0°; C7-C8-C10-C11 -180°; hydrogen bond O9-H···O6 1.64 Å | 2.64
3: C1-P2-C4-C5 -65°; P2-C4-C5-O6 106°; C4-C5-C7-C8 178°; C7-C8-O9-H24 0°; C7-C8-C10-C11 179°; hydrogen bond O9-H···O6 1.63 Å | 2.72
4: C1-P2-C4-C5 174°; P2-C4-C5-O6 83°; C4-C5-C7-C8 177°; C7-C8-O9-H24 0°; C7-C8-C10-C11 180°; hydrogen bond O9-H···O6 1.62 Å | 6.72